Conformers, calculated (gas phase, atoms numbered as in the SMILES, hydrogens last, from a machine-learned potential, ±0.004 eV):

CN[C@@]12OCCC[C@H]1CS2:

conformer: shape, relative energy (eV)
1: C1-N2-C3-O4 64°; N2 on C3 axial; S10 on C3 equatorial; C9 on C8 equatorial, 0.000
2: C1-N2-C3-O4 58°; N2 on C3 axial; S10 on C3 equatorial; C9 on C8 equatorial, 0.085
3: C1-N2-C3-O4 61°, 0.098
4: C1-N2-C3-O4 62°, 0.165
5: C1-N2-C3-O4 171°, 0.171

CN[C@@]12SC[C@@H](C)C[C@@H]1C[C@@](C(C)=O)([N+](=O)[O-])[C@H](C(N)=O)[C@@H]2OC:

1: C1-N2-C3-S4 -176°; C10-C11-C12-C13 9°; C10-C11-N15-O16 136°; C11-C18-C19-N20 -176°; C18-C19-N20-H44 25°; N2 on C3 axial; C22 on C3 equatorial; C7 on C6 equatorial; C10 on C9 axial; N2 on C3 equatorial; S4 on C3 axial; C8 on C9 equatorial; C12 on C11 equatorial; N15 on C11 axial; C19 on C18 axial; O23 on C22 equatorial; hydrogen bond N20-H···O23 1.98 Å, 0.000
2: C1-N2-C3-S4 -177°; C10-C11-C12-C13 -171°; C10-C11-N15-O16 150°; C11-C18-C19-N20 -174°; C18-C19-N20-H44 173°; N2 on C3 axial; C22 on C3 equatorial; C7 on C6 equatorial; C10 on C9 axial; N2 on C3 equatorial; S4 on C3 axial; C8 on C9 equatorial; C12 on C11 equatorial; N15 on C11 axial; C19 on C18 axial; O23 on C22 equatorial; hydrogen bond N20-H···O23 1.99 Å, 0.056
3: C1-N2-C3-S4 63°; C10-C11-C12-C13 10°; C10-C11-N15-O16 136°; C11-C18-C19-N20 -177°; C18-C19-N20-H44 173°; N2 on C3 axial; C22 on C3 equatorial; C7 on C6 equatorial; C10 on C9 axial; N2 on C3 equatorial; S4 on C3 axial; C8 on C9 equatorial; C12 on C11 equatorial; N15 on C11 axial; C19 on C18 axial; O23 on C22 equatorial; hydrogen bond N20-H···O23 1.96 Å, 0.087
4: C1-N2-C3-S4 -41°; C10-C11-C12-C13 -167°; C10-C11-N15-O16 152°; C11-C18-C19-N20 -177°; C18-C19-N20-H44 27°; N2 on C3 axial; C22 on C3 equatorial; C7 on C6 equatorial; C10 on C9 axial; N2 on C3 equatorial; S4 on C3 axial; C8 on C9 equatorial; C12 on C11 equatorial; N15 on C11 axial; C19 on C18 axial; O23 on C22 equatorial; hydrogen bond N2-H···O23 2.14 Å; hydrogen bond N20-H···O23 2.00 Å, 0.221

CN[C@@]12SC[C@@H](C)C[C@@H]1C[C@](C(C)=O)([N+](=O)[O-])[C@H](C(N)=O)[C@H]2OC:

1: C1-N2-C3-S4 -59°; C10-C11-C12-C13 170°; C10-C11-N15-O16 -164°; C11-C18-C19-N20 134°; C18-C19-N20-H44 -22°, 0.000
2: C1-N2-C3-S4 65°; C10-C11-C12-C13 179°; C10-C11-N15-O16 -161°; C11-C18-C19-N20 175°; C18-C19-N20-H44 -176°; N2 on C3 axial; C22 on C3 equatorial; C7 on C6 equatorial; C10 on C9 axial; N2 on C3 equatorial; S4 on C3 axial; C8 on C9 equatorial; C12 on C11 axial; N15 on C11 equatorial; C19 on C18 axial; O23 on C22 axial, 0.011
3: C1-N2-C3-S4 -57°; C10-C11-C12-C13 -58°; C10-C11-N15-O16 149°; C11-C18-C19-N20 97°; C18-C19-N20-H44 -15°; hydrogen bond N2-H···O23 2.04 Å, 0.052
4: C1-N2-C3-S4 66°; C10-C11-C12-C13 -43°; C10-C11-N15-O16 -14°; C11-C18-C19-N20 65°; C18-C19-N20-H44 2°; N2 on C3 axial; C22 on C3 equatorial; C7 on C6 equatorial; C10 on C9 axial; N2 on C3 equatorial; S4 on C3 axial; C8 on C9 equatorial; C12 on C11 axial; N15 on C11 equatorial; C19 on C18 axial; O23 on C22 axial; hydrogen bond N20-H···O17 2.10 Å, 0.167
5: C1-N2-C3-S4 60°; C10-C11-C12-C13 -113°; C10-C11-N15-O16 -144°; C11-C18-C19-N20 61°; C18-C19-N20-H44 23°; hydrogen bond N20-H···O14 2.25 Å, 0.254

CN[C@@]12SC[C@@H](C)C[C@H]1C[C@](C(C)=O)([N+](=O)[O-])[C@@H](C(N)=O)[C@@H]2OC:

1: C1-N2-C3-S4 42°; C10-C11-C12-C13 -17°; C10-C11-N15-O16 -161°; C11-C18-C19-N20 -174°; C18-C19-N20-H44 19°; N2 on C3 axial; C22 on C3 equatorial; C7 on C6 equatorial; C10 on C9 equatorial; N2 on C3 axial; S4 on C3 equatorial; C8 on C9 equatorial; C12 on C11 equatorial; N15 on C11 axial; C19 on C18 axial; O23 on C22 axial, 0.000
2: C1-N2-C3-S4 45°; C10-C11-C12-C13 -178°; C10-C11-N15-O16 -167°; C11-C18-C19-N20 -2°; C18-C19-N20-H44 29°; N2 on C3 axial; C22 on C3 equatorial; C7 on C6 equatorial; C10 on C9 equatorial; N2 on C3 axial; S4 on C3 equatorial; C8 on C9 equatorial; C12 on C11 equatorial; N15 on C11 axial; C19 on C18 axial; O23 on C22 axial, 0.020
3: C1-N2-C3-S4 57°; C10-C11-C12-C13 168°; C10-C11-N15-O16 14°; C11-C18-C19-N20 -162°; C18-C19-N20-H44 -176°; N2 on C3 axial; C22 on C3 equatorial; C7 on C6 equatorial; C10 on C9 equatorial; N2 on C3 axial; S4 on C3 equatorial; C8 on C9 equatorial; C12 on C11 equatorial; N15 on C11 axial; C19 on C18 axial; O23 on C22 axial, 0.079
4: C1-N2-C3-S4 59°; C10-C11-C12-C13 -163°; C10-C11-N15-O16 22°; C11-C18-C19-N20 11°; C18-C19-N20-H44 -15°; N2 on C3 axial; C22 on C3 equatorial; C7 on C6 equatorial; C10 on C9 equatorial; N2 on C3 axial; S4 on C3 equatorial; C8 on C9 equatorial; C12 on C11 equatorial; N15 on C11 axial; C19 on C18 axial; O23 on C22 axial; hydrogen bond N20-H···O14 2.03 Å, 0.163
5: C1-N2-C3-S4 48°; C10-C11-C12-C13 -178°; C10-C11-N15-O16 -166°; C11-C18-C19-N20 1°; C18-C19-N20-H44 32°, 0.214

CN[C@@H]1[C@@H](B(O)O)CC[C@@]1(O)N(O)C=O:

1: C1-N2-C3-C4 -170°; C3-C4-B5-O6 -37°; C4-B5-O6-H22 3°; C4-B5-O7-H23 -2°; C9-C10-O11-H28 49°; hydrogen bond O6-H···N2 1.97 Å, 0.000
2: C1-N2-C3-C4 -156°; C3-C4-B5-O6 52°; C4-B5-O6-H22 0°; C4-B5-O7-H23 -178°; C9-C10-O11-H28 -139°; hydrogen bond O6-H···O15 1.87 Å; hydrogen bond O11-H···N2 2.21 Å; hydrogen bond O13-H···O11 2.11 Å, 0.014
3: C1-N2-C3-C4 -168°; C3-C4-B5-O6 46°; C4-B5-O6-H22 179°; C4-B5-O7-H23 -179°; C9-C10-O11-H28 70°; hydrogen bond O11-H···O15 1.93 Å, 0.100
4: C1-N2-C3-C4 -150°; C3-C4-B5-O6 -134°; C4-B5-O6-H22 180°; C4-B5-O7-H23 -180°; C9-C10-O11-H28 41°; hydrogen bond O13-H···O15 1.89 Å, 0.105
5: C1-N2-C3-C4 -48°; C3-C4-B5-O6 42°; C4-B5-O6-H22 176°; C4-B5-O7-H23 -177°; C9-C10-O11-H28 -126°; hydrogen bond O11-H···N2 1.89 Å, 0.140

CN[C@@H]1[C@@H](B(O)O)CC[C@]1(O)N(O)C=O:

1: C1-N2-C3-C4 -63°; C3-C4-B5-O6 -23°; C4-B5-O6-H22 -180°; C4-B5-O7-H23 -3°; C9-C10-O11-H28 -177°; hydrogen bond O13-H···N2 1.95 Å, 0.000
2: C1-N2-C3-C4 -168°; C3-C4-B5-O6 -39°; C4-B5-O6-H22 1°; C4-B5-O7-H23 -1°; C9-C10-O11-H28 165°; hydrogen bond N2-H···O15 2.30 Å; hydrogen bond O6-H···N2 2.02 Å, 0.040
3: C1-N2-C3-C4 -66°; C3-C4-B5-O6 47°; C4-B5-O6-H22 178°; C4-B5-O7-H23 -178°; C9-C10-O11-H28 155°; hydrogen bond O13-H···O15 1.85 Å, 0.063
4: C1-N2-C3-C4 -66°; C3-C4-B5-O6 44°; C4-B5-O6-H22 177°; C4-B5-O7-H23 -177°; C9-C10-O11-H28 -153°; hydrogen bond O11-H···O15 1.77 Å; hydrogen bond O13-H···N2 2.03 Å, 0.105
5: C1-N2-C3-C4 -77°; C3-C4-B5-O6 48°; C4-B5-O6-H22 178°; C4-B5-O7-H23 -178°; C9-C10-O11-H28 -56°; hydrogen bond O13-H···O15 1.88 Å, 0.158